Calculated tautomers (isolated molecules, 298.15 K, ±0.02 eV)

tautomer A: tautomer B | ΔH (A to B) (eV) | ΔG (A to B) (eV) | B at equilibrium (%)
- CN(C=C(O)O)C(=O)CS(C)(=O)=O: CN(CC(=O)O)C(=O)CS(C)(=O)=O | -0.755 | -0.755 | >99
- CN(C=C(O)O)C(O)=CS(C)(=O)=O: CN(CC(=O)O)C(=O)CS(C)(=O)=O | -1.518 | -1.524 | >99
- CN(CC(=O)O)C(O)=CS(C)(=O)=O: CN(CC(=O)O)C(=O)CS(C)(=O)=O | -0.602 | -0.616 | >99
- CN(C=C(O)O)C(O)=C[N+](=O)[O-]: CN(CC(=O)O)C(=O)C[N+](=O)[O-] | -1.193 | -1.223 | >99
- CN(CC(=O)O)C(O)=C=[N+]([O-])O: CN(CC(=O)O)C(=O)C[N+](=O)[O-] | -2.190 | -2.199 | >99
- CN(C=C(O)O)C(=O)C=[N+]([O-])O: CN(CC(=O)O)C(=O)C[N+](=O)[O-] | -1.048 | -1.120 | >99
- CN(C=C(O)O)C(=O)C[N+](=O)[O-]: CN(CC(=O)O)C(=O)C[N+](=O)[O-] | -0.838 | -0.885 | >99
- CN(CC(C)(C)C)C(O)=CC#N: CN(CC(C)(C)C)C(=O)CC#N | -0.529 | -0.547 | >99
- CN(CC(C)(C)C)C(O)=CC(=O)O: CN(CC(C)(C)C)C(=O)CC(=O)O | -0.282 | -0.312 | >99
- CN(CC(C)(C)C)C(=O)C=C(O)O: CN(CC(C)(C)C)C(=O)CC(=O)O | -0.346 | -0.387 | >99
- CN(CC(C)(C)C)C(O)=CC(C)(C)C: CN(CC(C)(C)C)C(=O)CC(C)(C)C | -1.084 | -1.096 | >99
- CN(CC(C)(C)C)C(=O)C=CO: CN(CC(C)(C)C)C(=O)CC=O | 0.173 | 0.132 | <1
- CN(CC(C)(C)C)C(O)=CC=O: CN(CC(C)(C)C)C(=O)CC=O | 0.007 | -0.045 | 85
- CN(CC(C)(C)C)C(O)=CCN: CN(CC(C)(C)C)C(=O)CCN | -0.863 | -0.890 | >99
- CN(CC(C)(C)C)C(O)=CCO: CN(CC(C)(C)C)C(=O)CCO | -1.004 | -1.021 | >99
- CN(CC(C)(C)C)C(O)=CCl: CN(CC(C)(C)C)C(=O)CCl | -0.941 | -0.936 | >99
- CN(CC(C)(C)C)C(O)=CF: CN(CC(C)(C)C)C(=O)CF | -1.012 | -1.035 | >99
- CN(CC(C)(C)C)C(O)=CO: CN(CC(C)(C)C)C(=O)CO | -1.136 | -1.144 | >99
- CN(CC(C)(C)C)C(O)C=O: CN(CC(C)(C)C)C(=O)CO | -0.837 | -0.821 | >99
- CN(CC(C)(C)C)C(O)=C[N+](=O)[O-]: CN(CC(C)(C)C)C(=O)C[N+](=O)[O-] | -0.179 | -0.216 | >99
- CN(CC(C)(C)C)C(=O)C=[N+]([O-])O: CN(CC(C)(C)C)C(=O)C[N+](=O)[O-] | -0.132 | -0.163 | >99